Conformers of C[Si](C)(C)c1cccc(OC(F)(F)F)c1 (calculated, gas phase, atoms numbered as in the SMILES, hydrogens last, ±0.4 kJ/mol):

{"conformer": "1", "shape": "C1-Si2-C5-C6 -120°; C8-C9-O10-C11 -93°; C9-O10-C11-F12 60°", "relative_energy_kj_per_mol": 0.0}
{"conformer": "2", "shape": "C1-Si2-C5-C6 120°; C8-C9-O10-C11 -179°; C9-O10-C11-F12 180°", "relative_energy_kj_per_mol": 1.6}
{"conformer": "3", "shape": "C1-Si2-C5-C6 -180°; C8-C9-O10-C11 180°; C9-O10-C11-F12 -180°", "relative_energy_kj_per_mol": 1.7}
{"conformer": "4", "shape": "C1-Si2-C5-C6 -180°; C8-C9-O10-C11 0°; C9-O10-C11-F12 -180°", "relative_energy_kj_per_mol": 2.1}